Effects of one substituent, calculated (isolated molecules, 298.15 K, machine-learned potential, ±0.6 kcal/mol)

Bond dissociation enthalpy:

substituent	molecule	product	bond dissociation enthalpy (kcal/mol)
dimethylamino	CC(CN(C)C)OC(=O)CB(O)O	CC([CH]N(C)C)OC(=O)CB(O)O + [H]	91.8
ethynyl	C#CCC(C)OC(=O)CB(O)O	C#C[CH]C(C)OC(=O)CB(O)O + [H]	92.2
mercapto	CC(CS)OC(=O)CB(O)O	CC([CH]S)OC(=O)CB(O)O + [H]	94.3
acetamido	CC(=O)NCC(C)OC(=O)CB(O)O	CC(=O)N[CH]C(C)OC(=O)CB(O)O + [H]	94.9
phenoxy	CC(COc1ccccc1)OC(=O)CB(O)O	CC([CH]Oc1ccccc1)OC(=O)CB(O)O + [H]	97.7
chloromethyl	CC(CCCl)OC(=O)CB(O)O	CC([CH]CCl)OC(=O)CB(O)O + [H]	99.2
cyclobutyl	CC(CC1CCC1)OC(=O)CB(O)O	CC([CH]C1CCC1)OC(=O)CB(O)O + [H]	100.2
H	CC(C)OC(=O)CB(O)O	[CH2]C(C)OC(=O)CB(O)O + [H]	103.1

Deprotonation enthalpy:

substituent	molecule	product	deprotonation enthalpy (kcal/mol)
acetamido	C=CC(NC(C)=O)OC(=O)Cc1ccc(C)cc1	C=CC(NC(C)=O)OC(=O)[CH-]c1ccc(C)cc1	344.9
chloromethyl	C=CC(CCl)OC(=O)Cc1ccc(C)cc1	C=CC(CCl)OC(=O)[CH-]c1ccc(C)cc1	346.2
propynyl	C=CC(C#CC)OC(=O)Cc1ccc(C)cc1	C=CC(C#CC)OC(=O)[CH-]c1ccc(C)cc1	350.8
isopropenyl	C=CC(OC(=O)Cc1ccc(C)cc1)C(=C)C	C=CC(OC(=O)[CH-]c1ccc(C)cc1)C(=C)C	351.7
H	C=CCOC(=O)Cc1ccc(C)cc1	C=CCOC(=O)[CH-]c1ccc(C)cc1	353.0
cyclobutyl	C=CC(OC(=O)Cc1ccc(C)cc1)C1CCC1	C=CC(OC(=O)[CH-]c1ccc(C)cc1)C1CCC1	353.5

substituent	molecule	product	deprotonation enthalpy (kcal/mol)
methylsulfonyl	CS(=O)(=O)N1CC(O)CC1=O	CS(=O)(=O)N1CC(O)[CH-]C1=O	345.9
formyl	O=CN1CC(O)CC1=O	O=CN1CC(O)[CH-]C1=O	346.8
fluoro	O=C1CC(O)CN1F	O=C1[CH-]C(O)CN1F	350.1
methoxycarbonyl	COC(=O)N1CC(O)CC1=O	COC(=O)N1CC(O)[CH-]C1=O	352.7
phenyl	O=C1CC(O)CN1c1ccccc1	O=C1[CH-]C(O)CN1c1ccccc1	355.6
vinyl	C=CN1CC(O)CC1=O	C=CN1CC(O)[CH-]C1=O	356.3
methoxy	CON1CC(O)CC1=O	CON1CC(O)[CH-]C1=O	357.1
amino	NN1CC(O)CC1=O	NN1CC(O)[CH-]C1=O	361.0
dimethylamino	CN(C)N1CC(O)CC1=O	CN(C)N1CC(O)[CH-]C1=O	361.5
H	O=C1CC(O)CN1	O=C1[CH-]C(O)CN1	364.7
methyl	CN1CC(O)CC1=O	CN1CC(O)[CH-]C1=O	364.8
isopropyl	CC(C)N1CC(O)CC1=O	CC(C)N1CC(O)[CH-]C1=O	364.9